**Isomers (calculated, isolated molecules, 298.15 K)**

C8H14 (±0.8 kJ/mol):

isomer: relative enthalpy (kJ/mol)
- C=C[C@@H]1CC[C@@H]1CC: 6.0
- C=C[C@@H]1CC[C@H]1CC: 0.0

C15H25N2O3PS (±1.3 kJ/mol):

- CP(C)[C@@H]1N[C@@H](C(=O)O)[C@H]2SC[C@@H]2[C@H]1C(=O)NC1CCCC1: 22.6
- CP(C)[C@@H]1N[C@@H](C(=O)O)[C@H]2SC[C@@H]2[C@@H]1C(=O)NC1CCCC1: 17.7
- CP(C)[C@@H]1N[C@@H](C(=O)O)[C@H]2SC[C@H]2[C@H]1C(=O)NC1CCCC1: 0.0
- CP(C)[C@@H]1N[C@H](C(=O)O)[C@@H]2SC[C@@H]2[C@@H]1C(=O)NC1CCCC1: 0.0

C8H13N3O3 (±1 kJ/mol):

- CCO[C@@](O)(/C=N\O)Cc1cnc[nH]1: 7.3
- CCO[C@@](O)(/C=N/O)Cc1cnc[nH]1: 0.0

C20H25NO (±1.3 kJ/mol):

- C[C@@H](Oc1ccc2cccnc2c1)[C@@H]1CC[C@@H]2CCC[C@H]2C1: 21.4
- C[C@@H](Oc1ccc2cccnc2c1)[C@@H]1CC[C@@H]2CCC[C@@H]2C1: 9.6
- C[C@@H](Oc1ccc2cccnc2c1)[C@@H]1CC[C@H]2CCC[C@H]2C1: 0.9
- C[C@@H](Oc1ccc2cccnc2c1)[C@@H]1CC[C@H]2CCC[C@@H]2C1: 0.0

C14H14O2S (±3 kJ/mol):

- COc1ccc(-c2ccc([S@@](C)=O)cc2)cc1: 117.5
- COc1ccc(-c2cccc([S@@](C)=O)c2)cc1: 116.3
- S=C(CCc1ccccc1)OCc1ccco1: 113.8
- COc1ccc(/C=C(\O)Cc2cccs2)cc1: 110.7
- COc1ccc(-c2ccc(CC(C)=O)s2)cc1: 59.8
- Cc1ccc(CC(=O)OCc2cccs2)cc1: 0.0

C9H10FNO2 (±2 kJ/mol):

- O/N=C/c1cccc(C[C@@H](O)F)c1: 172.4
- COC(=O)c1cc(F)cc(CN)c1: 40.3
- NC(=O)c1ccc(F)cc1CCO: 0.0

C11H20SSi (±1 kJ/mol):

- C=CC[C@@H](C=C)S/C=C\[Si](C)(C)C: 4.6
- C=CC[C@@H](C=C)S/C=C/[Si](C)(C)C: 0.0

C5H11NSi (±0.7 kJ/mol):

- C=C(C)[C@@H]1N[C@@H]1[SiH3]: 5.3
- C=C(C)[C@@H]1N[C@H]1[SiH3]: 0.0